## Letter cut from potassium bromide, K14Br14, heated, 1.5 ps at each temperature, calculated

temperature (K),bonds left from before heating,pieces,outcome
300,100%,1,bends but holds
700,96%,1,bends but holds
1100,94%,1,folds up
1600,76%,1,rearranges
2200,59%,1,loses its order